## Electron affinities of radicals, computed (gas phase, 298.15 K, from a machine-learned potential, ±0.5 kcal/mol)

| radical | anion | electron affinity (kcal/mol) |
| --- | --- | --- |
| [CH2]C(=O)C(CC)=NC | [CH2-]C(=O)C(CC)=NC | 48.5 |
| CN1CCC(S)C1(C)[O] | CN1CCC(S)C1(C)[O-] | 54.4 |
| CN1CCC([S])C1(C)O | CN1CCC([S-])C1(C)O | 60.1 |
| COC(=O)[CH]C(=O)c1cccc(C2CC2)c1 | COC(=O)[CH-]C(=O)c1cccc(C2CC2)c1 | 67.3 |
| [C]#Cc1cccc(OP(=O)(O)O)c1 | [C-]#Cc1cccc(OP(=O)(O)O)c1 | 82.4 |
| C#Cc1cccc(OP([O])(=O)O)c1 | C#Cc1cccc(OP(=O)([O-])O)c1 | 110.5 |